Vibrations (computed, gas phase, harmonic)

C1CO[C@@H]2CCCNCC[C@@H]2OC1, C10H19NO2:

Vibrational wavenumbers, cm⁻¹: 67, 108, 155, 187, 208, 236, 249, 281, 291, 337, 362, 400, 424, 460, 500, 509, 546, 631, 684, 724, 767, 808, 827, 842, 863, 884, 899, 937, 974, 1000, 1002, 1033, 1046, 1065, 1098, 1118, 1133, 1138, 1147, 1165, 1170, 1200, 1212, 1241, 1264, 1274, 1295, 1308, 1326, 1330, 1347, 1351, 1376, 1381, 1386, 1389, 1395, 1398, 1414, 1423, 1431, 1438, 1479, 1486, 1488, 1491, 1502, 1506, 1511, 1513, 1519, 2936, 2983, 3004, 3025, 3031, 3040, 3046, 3055, 3058, 3062, 3069, 3074, 3078, 3081, 3094, 3098, 3110, 3111, 3569
Zero-point energy: 768.4 kJ/mol
Entropy at 298.15 K (vibrations below 60 cm^-1 counted as 60): 436.6 J/(mol K)
Rotational constants (GHz): 1.498, 0.580, 0.468

C1CO[C@H]2CCCOC[C@H]2C1, C9H16O2:

Vibrational wavenumbers, cm⁻¹: 61, 133, 196, 219, 240, 279, 338, 363, 369, 409, 461, 507, 552, 605, 628, 746, 822, 852, 896, 908, 932, 948, 964, 977, 1006, 1045, 1059, 1089, 1101, 1116, 1141, 1154, 1179, 1185, 1219, 1236, 1257, 1260, 1289, 1300, 1314, 1338, 1353, 1363, 1379, 1384, 1386, 1392, 1405, 1413, 1416, 1428, 1482, 1492, 1496, 1501, 1503, 1516, 1519, 2962, 2978, 2996, 3000, 3030, 3031, 3037, 3040, 3042, 3075, 3078, 3084, 3089, 3090, 3097, 3105
Zero-point energy: 645.1 kJ/mol
Entropy at 298.15 K (vibrations below 60 cm^-1 counted as 60): 399.5 J/(mol K)
Rotational constants (GHz): 2.150, 0.834, 0.657

C1CO[C@H]2CCNC[C@H]2CSC1, C9H17NOS:

Vibrational wavenumbers, cm⁻¹: 100, 112, 147, 176, 198, 225, 285, 303, 312, 335, 374, 411, 468, 505, 530, 578, 632, 664, 758, 784, 798, 822, 847, 891, 897, 900, 914, 976, 992, 998, 1048, 1066, 1083, 1090, 1119, 1145, 1148, 1163, 1198, 1214, 1236, 1245, 1252, 1272, 1313, 1315, 1335, 1338, 1352, 1375, 1382, 1384, 1392, 1402, 1415, 1430, 1451, 1460, 1473, 1488, 1493, 1496, 1499, 1510, 2997, 3016, 3020, 3034, 3034, 3046, 3048, 3054, 3058, 3069, 3076, 3084, 3095, 3098, 3105, 3110, 3499
Zero-point energy: 681.6 kJ/mol
Entropy at 298.15 K (vibrations below 60 cm^-1 counted as 60): 427.0 J/(mol K)
Rotational constants (GHz): 1.413, 0.638, 0.493

C1CO[C@H]2CCNC[C@@H]2CSC1, C9H17NOS:

Vibrational wavenumbers, cm⁻¹: 38, 89, 149, 167, 200, 252, 273, 314, 316, 339, 355, 392, 428, 477, 502, 509, 582, 664, 763, 783, 814, 846, 864, 876, 909, 920, 947, 978, 1017, 1032, 1064, 1088, 1099, 1108, 1140, 1143, 1165, 1179, 1188, 1208, 1225, 1254, 1259, 1279, 1301, 1308, 1323, 1334, 1339, 1356, 1358, 1389, 1399, 1407, 1429, 1436, 1457, 1463, 1468, 1484, 1489, 1503, 1514, 1515, 2910, 2928, 2966, 2998, 3022, 3025, 3034, 3045, 3050, 3056, 3074, 3082, 3086, 3088, 3096, 3104, 3538
Zero-point energy: 679.3 kJ/mol
Entropy at 298.15 K (vibrations below 60 cm^-1 counted as 60): 435.2 J/(mol K)
Rotational constants (GHz): 1.481, 0.573, 0.441

C1CO[C@H]2CCNCC[C@H]2C1, C9H17NO:

Vibrational wavenumbers, cm⁻¹: 109, 131, 186, 215, 257, 307, 328, 353, 385, 417, 454, 514, 571, 608, 674, 716, 810, 817, 862, 874, 879, 906, 918, 938, 975, 1003, 1030, 1044, 1075, 1089, 1097, 1129, 1143, 1167, 1192, 1204, 1230, 1243, 1268, 1291, 1302, 1309, 1340, 1355, 1362, 1374, 1377, 1388, 1397, 1404, 1412, 1418, 1426, 1468, 1485, 1496, 1498, 1504, 1510, 1513, 1517, 2948, 2974, 3009, 3016, 3018, 3025, 3030, 3039, 3044, 3064, 3072, 3074, 3087, 3091, 3096, 3105, 3542
Zero-point energy: 678.9 kJ/mol
Entropy at 298.15 K (vibrations below 60 cm^-1 counted as 60): 394.7 J/(mol K)
Rotational constants (GHz): 1.942, 0.921, 0.736

C1CO[C@H]2CCO[C@@H]2C1, C7H12O2:

Vibrational wavenumbers, cm⁻¹: 87, 171, 214, 332, 351, 380, 435, 501, 539, 615, 683, 820, 852, 878, 902, 921, 951, 971, 1015, 1034, 1075, 1116, 1130, 1165, 1176, 1182, 1204, 1233, 1239, 1264, 1292, 1309, 1315, 1342, 1373, 1380, 1382, 1401, 1424, 1439, 1486, 1502, 1507, 1510, 1534, 2953, 2973, 2989, 3043, 3044, 3045, 3076, 3092, 3103, 3106, 3116, 3137
Zero-point energy: 492.3 kJ/mol
Entropy at 298.15 K (vibrations below 60 cm^-1 counted as 60): 357.2 J/(mol K)
Rotational constants (GHz): 3.131, 1.479, 1.078